# Tautomeric equilibria (computed, gas phase, 298.15 K, from a machine-learned potential, ±0.6 kcal/mol)

| tautomer A | tautomer B | ΔH (A to B) (kcal/mol) | ΔG (A to B) (kcal/mol) | B at equilibrium (%) |
| --- | --- | --- | --- | --- |
| CC(O)NC(=O)c1ccccc1 | CC(O)N=C(O)c1ccccc1 | 12.9 | 13.1 | <1 |
| O=CC1CNCOC1 | OC=C1CNCOC1 | 9.7 | 9.3 | <1 |
| N=C(CCC(=O)O)OCc1ccco1 | N=C(CC=C(O)O)OCc1ccco1 | 22.4 | 22.9 | <1 |
| NCC(=O)Nc1cccc(C(N)=O)c1 | N=C(O)c1cccc(N=C(O)CN)c1 | 25.1 | 25.5 | <1 |
| NCC(=O)Nc1cccc(C(N)=O)c1 | N=CC(O)Nc1cccc(C(N)=O)c1 | 22.8 | 23.0 | <1 |
| NCC(=O)Nc1cccc(C(N)=O)c1 | N=CC(O)Nc1cccc(C(=N)O)c1 | 34.1 | 34.6 | <1 |
| NCC(=O)Nc1cccc(C(N)=O)c1 | NC=C(O)Nc1cccc(C(N)=O)c1 | 24.1 | 23.9 | <1 |